## Electron affinities of radicals (computed, isolated molecules, 298.15 K, machine-learned potential, ±0.5 kcal/mol)

| radical | anion | electron affinity (kcal/mol) |
| --- | --- | --- |
| N[C](O)C(=O)OCC1CC1 | N[C-](O)C(=O)OCC1CC1 | 19.0 |
| [NH]C(O)C(=O)OCC1CC1 | [NH-]C(O)C(=O)OCC1CC1 | 40.3 |
| NC([O])C(=O)OCC1CC1 | NC([O-])C(=O)OCC1CC1 | 59.4 |